# Reaction enthalpies from bond strengths (computed, gas phase, 298.15 K, bond dissociation enthalpies in kcal/mol, ±0.6 kcal/mol)

COc1ccc(C2CC2C(=O)O)cc1 + Cl -> O=C(O)Cl + COc1ccc(C2CC2)cc1
Broken: C-C in COc1ccc(C2CC2C(=O)O)cc1 103.3, Cl-H in Cl 103.0
Formed: C-Cl in O=C(O)Cl 84.1, C-H in COc1ccc(C2CC2)cc1 108.0
ΔH = 206.3 - 192.1 = 14.2 kcal/mol

CC(C)c1cc(CN)nc([N+](=O)[O-])c1 + F -> CF + CCc1cc(CN)nc([N+](=O)[O-])c1
Broken: C-C in CC(C)c1cc(CN)nc([N+](=O)[O-])c1 77.3, F-H in F 136.3
Formed: C-F in CF 110.3, C-H in CCc1cc(CN)nc([N+](=O)[O-])c1 88.0
ΔH = 213.6 - 198.3 = 15.3 kcal/mol

CCc1cc(NC(C)=O)ccn1 + N -> CC(=O)NN + CCc1ccccn1
Broken: N-C in CCc1cc(NC(C)=O)ccn1 110.2, N-H in N 107.2
Formed: N-N in CC(=O)NN 76.7, C-H in CCc1ccccn1 111.7
ΔH = 217.4 - 188.4 = 29.0 kcal/mol

COC(=O)C1CN(C(C)(C)C)CCO1 + F -> CF + CC(C)(C)N1CCOC(C(=O)O)C1
Broken: C-O in COC(=O)C1CN(C(C)(C)C)CCO1 87.5, F-H in F 136.3
Formed: C-F in CF 110.3, O-H in CC(C)(C)N1CCOC(C(=O)O)C1 110.7
ΔH = 223.8 - 221.0 = 2.8 kcal/mol

CCC=CCC(F)(F)F + Cl -> FC(F)(F)CCl + C=CCC
Broken: C-C in CCC=CCC(F)(F)F 104.6, Cl-H in Cl 103.0
Formed: C-Cl in FC(F)(F)CCl 82.6, C-H in C=CCC 111.4
ΔH = 207.6 - 194.0 = 13.6 kcal/mol